Conformers, calculated (isolated molecules, atoms numbered as in the SMILES, hydrogens last, from a machine-learned potential, ±0.4 kJ/mol):

C=C/C=C/C(=O)OCc1ccc([N+](=O)[O-])cc1

{"conformer": "1", "shape": "C1-C2-C3-C4 -180°; C3-C4-C5-O6 1°; C4-C5-O7-C8 -179°; C5-O7-C8-C9 85°; O7-C8-C9-C10 -98°", "delta_e_kj_per_mol": 0.0}
{"conformer": "2", "shape": "C1-C2-C3-C4 180°; C3-C4-C5-O6 -1°; C4-C5-O7-C8 -178°; C5-O7-C8-C9 83°; O7-C8-C9-C10 79°", "delta_e_kj_per_mol": 0.0}
{"conformer": "3", "shape": "C1-C2-C3-C4 -180°; C3-C4-C5-O6 -2°; C4-C5-O7-C8 -178°; C5-O7-C8-C9 78°; O7-C8-C9-C10 -157°", "delta_e_kj_per_mol": 2.2}
{"conformer": "4", "shape": "C1-C2-C3-C4 -180°; C3-C4-C5-O6 -177°; C4-C5-O7-C8 -177°; C5-O7-C8-C9 85°; O7-C8-C9-C10 83°", "delta_e_kj_per_mol": 2.5}
{"conformer": "5", "shape": "C1-C2-C3-C4 180°; C3-C4-C5-O6 0°; C4-C5-O7-C8 180°; C5-O7-C8-C9 180°; O7-C8-C9-C10 90°", "delta_e_kj_per_mol": 3.7}

COC(=O)CCN[N+](=O)[O-]

{"conformer": "1", "shape": "C1-O2-C3-O4 -1°; O2-C3-C5-C6 175°; C3-C5-C6-N7 62°; C5-C6-N7-N8 65°; C6-N7-N8-O9 26°; hydrogen bond N7-H···O4 2.30 Å", "delta_e_kj_per_mol": 0.0}
{"conformer": "2", "shape": "C1-O2-C3-O4 1°; O2-C3-C5-C6 -162°; C3-C5-C6-N7 -64°; C5-C6-N7-N8 -175°; C6-N7-N8-O9 25°; hydrogen bond N7-H···O4 2.15 Å", "delta_e_kj_per_mol": 4.6}
{"conformer": "3", "shape": "C1-O2-C3-O4 1°; O2-C3-C5-C6 -165°; C3-C5-C6-N7 67°; C5-C6-N7-N8 92°; C6-N7-N8-O9 161°", "delta_e_kj_per_mol": 8.6}
{"conformer": "4", "shape": "C1-O2-C3-O4 1°; O2-C3-C5-C6 -26°; C3-C5-C6-N7 71°; C5-C6-N7-N8 66°; C6-N7-N8-O9 -157°", "delta_e_kj_per_mol": 10.4}
{"conformer": "5", "shape": "C1-O2-C3-O4 0°; O2-C3-C5-C6 177°; C3-C5-C6-N7 177°; C5-C6-N7-N8 63°; C6-N7-N8-O9 25°", "delta_e_kj_per_mol": 12.5}

CC(C)CC(=O)N(C)CCCl

{"conformer": "1", "shape": "C1-C2-C4-C5 -70°; C2-C4-C5-O6 -9°; C4-C5-N7-C8 -5°; C5-N7-C9-C10 76°; N7-C9-C10-Cl11 63°", "delta_e_kj_per_mol": 0.0}
{"conformer": "2", "shape": "C1-C2-C4-C5 70°; C2-C4-C5-O6 10°; C4-C5-N7-C8 1°; C5-N7-C9-C10 77°; N7-C9-C10-Cl11 64°", "delta_e_kj_per_mol": 0.5}
{"conformer": "3", "shape": "C1-C2-C4-C5 179°; C2-C4-C5-O6 102°; C4-C5-N7-C8 -5°; C5-N7-C9-C10 -72°; N7-C9-C10-Cl11 -61°", "delta_e_kj_per_mol": 0.7}
{"conformer": "4", "shape": "C1-C2-C4-C5 -63°; C2-C4-C5-O6 96°; C4-C5-N7-C8 -10°; C5-N7-C9-C10 76°; N7-C9-C10-Cl11 64°", "delta_e_kj_per_mol": 2.7}
{"conformer": "5", "shape": "C1-C2-C4-C5 -167°; C2-C4-C5-O6 9°; C4-C5-N7-C8 -10°; C5-N7-C9-C10 79°; N7-C9-C10-Cl11 177°", "delta_e_kj_per_mol": 4.9}

O=C1C[C@@H](S)CN1Br

{"conformer": "1", "shape": "C3-C4-S5-H12 57°", "delta_e_kj_per_mol": 0.0}
{"conformer": "2", "shape": "C3-C4-S5-H12 -173°", "delta_e_kj_per_mol": 1.0}
{"conformer": "3", "shape": "C3-C4-S5-H12 58°", "delta_e_kj_per_mol": 1.6}
{"conformer": "4", "shape": "C3-C4-S5-H12 -71°", "delta_e_kj_per_mol": 2.5}
{"conformer": "5", "shape": "C3-C4-S5-H12 179°", "delta_e_kj_per_mol": 4.8}

C[C@@H](c1ccc(NO)cc1)[C@@H](S)Cc1cnncc1C(=O)OCS

{"conformer": "1", "shape": "C1-C2-C3-C4 -118°; C5-C6-N7-O8 169°; C6-N7-O8-H32 113°; C1-C2-C11-S12 60°; C2-C11-S12-H36 66°", "delta_e_kj_per_mol": 0.0}
{"conformer": "2", "shape": "C1-C2-C3-C4 44°; C5-C6-N7-O8 156°; C6-N7-O8-H32 123°; C1-C2-C11-S12 164°; C2-C11-S12-H36 61°", "delta_e_kj_per_mol": 2.8}
{"conformer": "3", "shape": "C1-C2-C3-C4 -121°; C5-C6-N7-O8 -27°; C6-N7-O8-H32 123°; C1-C2-C11-S12 53°; C2-C11-S12-H36 68°", "delta_e_kj_per_mol": 6.1}
{"conformer": "4", "shape": "C1-C2-C3-C4 -112°; C5-C6-N7-O8 -25°; C6-N7-O8-H32 125°; C1-C2-C11-S12 57°; C2-C11-S12-H36 70°", "delta_e_kj_per_mol": 10.0}
{"conformer": "5", "shape": "C1-C2-C3-C4 -154°; C5-C6-N7-O8 28°; C6-N7-O8-H32 -123°; C1-C2-C11-S12 -55°; C2-C11-S12-H36 -156°", "delta_e_kj_per_mol": 15.5}

C[C@@H](c1ccc(NO)cc1)[C@H](S)Cc1cnncc1C(=O)OCS

{"conformer": "1", "shape": "C1-C2-C3-C4 40°; C5-C6-N7-O8 -158°; C6-N7-O8-H32 -123°; C1-C2-C11-S12 -63°; C2-C11-S12-H36 -65°", "delta_e_kj_per_mol": 0.0}
{"conformer": "2", "shape": "C1-C2-C3-C4 61°; C5-C6-N7-O8 28°; C6-N7-O8-H32 -123°; C1-C2-C11-S12 174°; C2-C11-S12-H36 175°", "delta_e_kj_per_mol": 8.2}
{"conformer": "3", "shape": "C1-C2-C3-C4 -162°; C5-C6-N7-O8 -28°; C6-N7-O8-H32 123°; C1-C2-C11-S12 68°; C2-C11-S12-H36 -74°", "delta_e_kj_per_mol": 12.7}
{"conformer": "4", "shape": "C1-C2-C3-C4 -163°; C5-C6-N7-O8 26°; C6-N7-O8-H32 -123°; C1-C2-C11-S12 69°; C2-C11-S12-H36 -69°", "delta_e_kj_per_mol": 13.0}
{"conformer": "5", "shape": "C1-C2-C3-C4 39°; C5-C6-N7-O8 -157°; C6-N7-O8-H32 -124°; C1-C2-C11-S12 -64°; C2-C11-S12-H36 -69°", "delta_e_kj_per_mol": 18.3}